Computed bond strengths of N#Cc1cc(C2CC2)nc([N+](=O)[O-])n1 (gas phase, 298.15 K, ±0.6 kcal/mol):

bond,radicals formed,bond dissociation enthalpy (kcal/mol)
C-C,[C]#N + O=[N+]([O-])c1n[c]cc(C2CC2)n1,123.7
C-C,N#Cc1c[c]nc([N+](=O)[O-])n1 + [CH]1CC1,116.8
C-H,N#Cc1[c]c(C2CC2)nc([N+](=O)[O-])n1 + [H],116.7
C-H,N#Cc1cc(C2[CH]C2)nc([N+](=O)[O-])n1 + [H],109.6
C-H,N#Cc1cc([C]2CC2)nc([N+](=O)[O-])n1 + [H],102.2
C-N,N#Cc1cc(C2CC2)n[c]n1 + O=[N+][O-],63.1